**Interaction energies, computed (isolated molecules, molecules kept rigid in the shapes that they have in contact, zero with the same shapes far apart, ±0.004 eV)**

O=C(O)/C=N/O and CC#N (acetonitrile), H···N

distance (Å)  energy (eV)
1.47          -0.144
1.67          -0.354
1.87          -0.398
2.07          -0.375
2.27          -0.330
2.57          -0.259
2.87          -0.201
3.37          -0.135
3.87          -0.095
4.87          -0.053
5.87          -0.033
7.87          -0.017

C1=C([C@@H]2CO2)C1 and O=c1cccc[nH]1 (2-pyridone), O···H

distance (Å)  energy (eV)
1.46          -0.181
1.66          -0.434
1.86          -0.489
2.06          -0.459
2.26          -0.399
2.56          -0.306
2.86          -0.228
3.36          -0.141
3.86          -0.091
4.86          -0.042
5.86          -0.023
7.86          -0.009

N/C=C/C=C/Br and C1CO1 (ethylene oxide), N···O

distance (Å)  energy (eV)
2.61          -0.111
2.81          -0.234
3.01          -0.261
3.21          -0.246
3.41          -0.217
3.71          -0.170
4.01          -0.130
4.51          -0.083
5.01          -0.054
6.01          -0.026
7.01          -0.015
9.01          -0.006

SC(Cl)Cl and Cc1ccccc1 (toluene), S···C

distance (Å)  energy (eV)
3.11          -0.139
3.31          -0.258
3.51          -0.287
3.71          -0.272
3.91          -0.239
4.21          -0.185
4.51          -0.139
5.01          -0.084
5.51          -0.051
6.51          -0.022
7.51          -0.011
9.51          -0.003

CSCCN=O and C1CO1 (ethylene oxide), S···C

distance (Å)  energy (eV)
3.36          -0.162
3.56          -0.260
3.76          -0.283
3.96          -0.270
4.16          -0.241
4.46          -0.191
4.76          -0.147
5.26          -0.092
5.76          -0.059
6.76          -0.025
7.76          -0.012
9.76          -0.003

C=CCCC=C and c1ccncc1 (pyridine), C···C

distance (Å)  energy (eV)
3.31          -0.086
3.51          -0.135
3.71          -0.147
3.91          -0.139
4.11          -0.124
4.41          -0.099
4.71          -0.075
5.21          -0.047
5.71          -0.030
6.71          -0.013
7.71          -0.006
9.71          -0.002